Reaction energies (computed, gas phase, 298.15 K, from a machine-learned potential, ±4 kJ/mol)

reaction,heat of reaction (kJ/mol)
CC(=O)Oc1cccc(NC(=O)CC=O)c1 + O -> CC(=O)Oc1cccc(NC(=O)CC(O)O)c1,-32
CC(=O)Oc1cccc(NC(=O)CC=O)c1 + CO -> COC(O)CC(=O)Nc1cccc(OC(C)=O)c1,-60